## Bond dissociation enthalpy by substituent, computed (isolated molecules, 298.15 K, ±0.5 kcal/mol)

{"substituent": "phenyl", "molecule": "NC(=O)C1CCN(c2ccccc2)C1", "product": "NC(=O)C1[CH]N(c2ccccc2)CC1 + [H]", "bond_dissociation_enthalpy_kcal_per_mol": 89.1}
{"substituent": "vinyl", "molecule": "C=CN1CCC(C(N)=O)C1", "product": "C=CN1[CH]C(C(N)=O)CC1 + [H]", "bond_dissociation_enthalpy_kcal_per_mol": 89.9}
{"substituent": "formyl", "molecule": "NC(=O)C1CCN(C=O)C1", "product": "NC(=O)C1[CH]N(C=O)CC1 + [H]", "bond_dissociation_enthalpy_kcal_per_mol": 90.3}
{"substituent": "ethynyl", "molecule": "C#CN1CCC(C(N)=O)C1", "product": "C#CN1[CH]C(C(N)=O)CC1 + [H]", "bond_dissociation_enthalpy_kcal_per_mol": 90.8}
{"substituent": "methoxycarbonyl", "molecule": "COC(=O)N1CCC(C(N)=O)C1", "product": "COC(=O)N1[CH]C(C(N)=O)CC1 + [H]", "bond_dissociation_enthalpy_kcal_per_mol": 91.1}
{"substituent": "methylthio", "molecule": "CSN1CCC(C(N)=O)C1", "product": "CSN1[CH]C(C(N)=O)CC1 + [H]", "bond_dissociation_enthalpy_kcal_per_mol": 91.2}
{"substituent": "nitro", "molecule": "NC(=O)C1CCN([N+](=O)[O-])C1", "product": "NC(=O)C1[CH]N([N+](=O)[O-])CC1 + [H]", "bond_dissociation_enthalpy_kcal_per_mol": 91.5}
{"substituent": "carboxy", "molecule": "NC(=O)C1CCN(C(=O)O)C1", "product": "NC(=O)C1[CH]N(C(=O)O)CC1 + [H]", "bond_dissociation_enthalpy_kcal_per_mol": 91.7}
{"substituent": "cyano", "molecule": "N#CN1CCC(C(N)=O)C1", "product": "N#CN1[CH]C(C(N)=O)CC1 + [H]", "bond_dissociation_enthalpy_kcal_per_mol": 91.9}
{"substituent": "acetyl", "molecule": "CC(=O)N1CCC(C(N)=O)C1", "product": "CC(=O)N1[CH]C(C(N)=O)CC1 + [H]", "bond_dissociation_enthalpy_kcal_per_mol": 92.0}
{"substituent": "H", "molecule": "NC(=O)C1CCNC1", "product": "NC(=O)C1[CH]NCC1 + [H]", "bond_dissociation_enthalpy_kcal_per_mol": 92.1}
{"substituent": "acetamido", "molecule": "CC(=O)NN1CCC(C(N)=O)C1", "product": "CC(=O)NN1[CH]C(C(N)=O)CC1 + [H]", "bond_dissociation_enthalpy_kcal_per_mol": 92.1}
{"substituent": "dimethylamino", "molecule": "CN(C)N1CCC(C(N)=O)C1", "product": "CN(C)N1[CH]C(C(N)=O)CC1 + [H]", "bond_dissociation_enthalpy_kcal_per_mol": 92.4}
{"substituent": "methyl", "molecule": "CN1CCC(C(N)=O)C1", "product": "CN1[CH]C(C(N)=O)CC1 + [H]", "bond_dissociation_enthalpy_kcal_per_mol": 92.4}
{"substituent": "methylsulfonyl", "molecule": "CS(=O)(=O)N1CCC(C(N)=O)C1", "product": "CS(=O)(=O)N1[CH]C(C(N)=O)CC1 + [H]", "bond_dissociation_enthalpy_kcal_per_mol": 92.4}
{"substituent": "ethyl", "molecule": "CCN1CCC(C(N)=O)C1", "product": "CCN1[CH]C(C(N)=O)CC1 + [H]", "bond_dissociation_enthalpy_kcal_per_mol": 92.8}
{"substituent": "benzyl", "molecule": "NC(=O)C1CCN(Cc2ccccc2)C1", "product": "NC(=O)C1[CH]N(Cc2ccccc2)CC1 + [H]", "bond_dissociation_enthalpy_kcal_per_mol": 93.0}
{"substituent": "isopropyl", "molecule": "CC(C)N1CCC(C(N)=O)C1", "product": "CC(C)N1[CH]C(C(N)=O)CC1 + [H]", "bond_dissociation_enthalpy_kcal_per_mol": 93.1}
{"substituent": "hydroxy", "molecule": "NC(=O)C1CCN(O)C1", "product": "NC(=O)C1[CH]N(O)CC1 + [H]", "bond_dissociation_enthalpy_kcal_per_mol": 93.5}
{"substituent": "acetoxy", "molecule": "CC(=O)ON1CCC(C(N)=O)C1", "product": "CC(=O)ON1[CH]C(C(N)=O)CC1 + [H]", "bond_dissociation_enthalpy_kcal_per_mol": 96.0}